Geometry, calculated (gas phase, Å, at the energy minimum)

22
C9H7F4NO
F -1.81 -3.14 -1.42
C -1.21 2.69 0.10
H -1.12 -1.17 0.33
H -0.33 -3.46 0.73
C 0.82 -0.53 0.14
H -0.53 4.62 0.79
C 0.09 -2.85 -0.07
C -0.88 1.35 -0.07
H 1.17 -2.98 -0.09
C 0.95 3.10 1.01
F 0.04 -2.71 -2.42
C 0.38 0.89 0.31
N -0.18 -1.45 0.13
O 1.99 -0.83 0.04
F 1.84 3.95 1.53
C -0.30 3.58 0.65
H -2.19 3.04 -0.21
C -0.48 -3.34 -1.37
F -0.27 -4.65 -1.52
H -1.59 0.68 -0.53
H 2.30 1.43 1.11
C 1.32 1.78 0.84
SMILES: O=C(NCC(F)(F)F)c1cccc(F)c1

28
C12H13NOS
C -2.97 2.44 1.11
H -0.08 -1.51 -0.53
C 1.55 -3.62 -0.77
H 2.38 -1.47 0.84
S 1.68 -1.42 -2.21
O 0.93 -3.70 0.26
C 0.45 -0.79 -1.14
C -2.85 1.05 1.13
N -3.92 3.09 1.90
H 0.72 1.19 -1.74
H -4.19 4.00 1.57
H 1.37 -4.32 -1.61
H -0.38 3.12 -0.97
H 3.37 -2.96 -1.68
H -3.55 0.46 1.72
H 5.15 -2.11 -0.32
C 2.57 -2.54 -1.06
C -2.06 3.18 0.35
H -1.82 -0.67 0.43
H 4.78 -1.22 1.26
C 3.11 -1.86 0.14
C 0.13 0.52 -1.13
C -1.87 0.41 0.40
H -4.73 2.53 2.11
C -1.08 2.53 -0.38
C -0.95 1.14 -0.37
H -2.13 4.26 0.33
C 4.41 -1.72 0.37
SMILES: C=C[C@@H](C=O)S/C=C/c1ccc(N)cc1

28
C12H13NOS
C -1.51 0.51 0.80
H -4.85 -0.31 3.60
C 0.32 -0.65 -1.47
H -1.28 -1.92 -1.62
H 4.12 2.34 -3.06
H -2.75 -2.55 0.10
H -2.17 1.76 2.40
O 3.30 -1.94 -2.12
C -3.39 -1.31 1.72
C 2.84 0.37 -1.66
C -1.65 -0.71 0.13
S 1.29 0.62 -0.75
H 4.08 1.37 -0.15
H -4.12 -2.03 2.07
H 5.09 3.02 -1.63
H 3.65 -1.17 -0.29
C 3.31 -1.03 -1.33
N -3.97 0.18 3.54
H -0.82 1.25 0.44
H 2.66 0.44 -2.73
C -2.29 0.81 1.91
H 0.76 -1.08 -2.36
C -2.62 -1.61 0.61
C 3.82 1.39 -1.20
C 4.37 2.30 -2.01
C -3.24 -0.10 2.39
H -4.08 1.16 3.73
C -0.86 -1.11 -1.04
SMILES: C=C[C@@H](C=O)S/C=C\c1ccc(N)cc1

19
C6H10FNO
H -1.46 1.61 1.33
C -0.39 1.60 1.18
F -1.30 -0.91 2.11
C -0.71 -1.10 -2.57
H -0.90 -0.16 -3.07
H -0.21 -1.78 -3.26
H -1.67 -1.52 -2.28
C 0.03 -0.81 1.72
H 0.62 -0.58 2.61
H 1.43 2.66 1.28
N 1.28 -1.35 -1.08
H 1.25 0.41 0.49
C 0.19 0.30 0.71
C 0.13 -0.87 -1.35
H 0.34 -1.76 1.30
H -0.08 3.58 1.80
C 0.36 2.67 1.43
H 1.60 -1.94 -1.84
O -0.50 -0.04 -0.51
SMILES: C=C[C@@H](CF)OC(C)=N

33
C13H19N
N 0.65 -0.07 -1.61
H 0.60 3.21 0.79
H -0.92 -3.68 -0.25
H 3.42 0.94 -0.21
H 1.66 3.68 -2.05
H 3.65 2.40 -1.19
C 1.60 2.85 0.54
C -2.64 -2.87 0.73
C 0.02 0.45 0.62
H 1.03 2.20 -2.79
C -0.82 -1.55 -0.39
H -1.14 -3.10 2.25
C -1.61 -2.84 -0.38
H 0.07 1.11 1.48
H -0.93 -0.74 2.84
H -3.08 -3.86 0.81
H 0.01 3.13 -1.69
H -3.46 -2.17 0.50
C 1.58 1.98 -0.71
C 0.71 0.74 -0.54
H -2.69 -2.58 2.88
C -0.76 -0.71 0.72
H -2.41 -0.35 2.00
C 3.01 1.53 -1.03
H 2.23 3.72 0.36
H 2.00 2.31 1.40
H -0.12 -1.80 -2.40
C 1.03 2.80 -1.89
C -1.54 -1.00 1.98
H 3.02 0.91 -1.93
C -2.00 -2.45 2.05
C -0.09 -1.17 -1.52
H -2.08 -2.98 -1.36
SMILES: CC(C)(C)c1cc2c(cn1)CCCC2

15
C6H6N2O
C 1.55 1.18 -0.56
C 2.63 1.30 0.22
C -0.68 -1.08 1.18
C -1.76 -1.13 0.28
C -0.69 0.28 -1.10
N -1.78 -0.46 -0.85
O -2.82 -1.90 0.60
H -0.69 0.84 -2.03
H 2.69 0.77 1.16
H -0.70 -1.65 2.10
H 3.45 1.93 -0.07
H 1.50 1.72 -1.49
H -3.45 -1.81 -0.12
N 0.38 -0.35 0.92
C 0.39 0.35 -0.24
SMILES: C=Cc1cnc(O)cn1